Computed electron affinities of radicals (gas phase, 298.15 K, ±0.02 eV)

radical	anion	electron affinity (eV)
CC(=O)COC(=O)[C](N)C(C)(C)C	CC(=O)COC(=O)[C-](N)C(C)(C)C	1.373
CC(=O)COC(=O)C([NH])C(C)(C)C	CC(=O)COC(=O)C([NH-])C(C)(C)C	1.707
CC(=O)[CH]OC(=O)C(N)C(C)(C)C	CC(=O)[CH-]OC(=O)C(N)C(C)(C)C	2.021
[CH2]C(=O)COC(=O)C(N)C(C)(C)C	[CH2-]C(=O)COC(=O)C(N)C(C)(C)C	2.363